Conformers of O=C(Nc1sncc1Cl)[C@H]1SCN[C@H](/C=N\O)C[C@H]1NO, computed (gas phase, atoms numbered as in the SMILES, hydrogens last, ±0.4 kJ/mol)

conformer	shape	relative energy (kJ/mol)
1	O1-C2-N3-C4 1°; C2-N3-C4-S5 -2°; O1-C2-C10-S11 98°; N13-C14-C15-N16 -56°; C15-N16-O17-H30 179°	0.0
2	O1-C2-N3-C4 0°; C2-N3-C4-S5 -1°; O1-C2-C10-S11 104°; N13-C14-C15-N16 69°; C15-N16-O17-H30 177°	8.3
3	O1-C2-N3-C4 7°; C2-N3-C4-S5 -4°; O1-C2-C10-S11 -162°; N13-C14-C15-N16 62°; C15-N16-O17-H30 177°; hydrogen bond N13-H···O17 2.24 Å; hydrogen bond O21-H···O1 2.01 Å	10.0
4	O1-C2-N3-C4 -4°; C2-N3-C4-S5 5°; O1-C2-C10-S11 -1°; N13-C14-C15-N16 71°; C15-N16-O17-H30 178°	11.8
5	O1-C2-N3-C4 3°; C2-N3-C4-S5 -2°; O1-C2-C10-S11 170°; N13-C14-C15-N16 72°; C15-N16-O17-H30 178°	14.2